**Calculated reaction thermochemistry (isolated molecules, 298.15 K, ±3 kJ/mol)**

reaction: reaction enthalpy (kJ/mol)
- O=CC(CC1CC1)OC(F)(F)F + C = CC=O + FC(F)(F)OCCC1CC1: 5.3
- O=CC(CC1CC1)OC(F)(F)F + OO = O=C(O)C(CC1CC1)OC(F)(F)F + O: -365.4
- O=CC(CC1CC1)OC(F)(F)F + ClCl = O=CC(CC1CC1Cl)OC(F)(F)F + Cl: -117.2
- O=CC(CC1CC1)OC(F)(F)F + C#N = N#CC(O)C(CC1CC1)OC(F)(F)F: -61.5
- O=CC(CC1CO1)C(=O)O + C = CC(=O)O + O=CCCC1CO1: 1.7
- O=CC(CC1CO1)C(=O)O + OO = O=C(O)C(CC1CO1)C(=O)O + O: -368.2
- O=CC(CC1CO1)C(=O)O = O=CCCC1CO1 + O=C=O: -36.3
- O=CC(CC1CO1)C(=O)O + CO = COC(=O)C(C=O)CC1CO1 + O: -22.0